Calculated conformers (isolated molecules, atoms numbered as in the SMILES, hydrogens last, ±0.004 eV)

FC(F)(F)c1ccc(C2=C[C@@H]2C(F)(F)F)cc1

conformer: shape | relative energy (eV)
- 1: F1-C2-C5-C6 89°; C7-C8-C9-C10 178°; C10-C11-C12-F13 -148° | 0.000
- 2: F1-C2-C5-C6 160°; C7-C8-C9-C10 177°; C10-C11-C12-F13 90° | 0.001
- 3: F1-C2-C5-C6 58°; C7-C8-C9-C10 178°; C10-C11-C12-F13 -151° | 0.002

NC(=O)c1nccc(Br)n1

- 1: H11-N1-C2-O3 179°; N1-C2-C4-N5 -180° | 0.000
- 2: H11-N1-C2-O3 0°; N1-C2-C4-N5 0° | 0.002

14
NC(=O)c1nccc(Br)n1 conformer 1, 0.000 eV
N -1.006 2.422 -0.550
C 0.114 2.000 0.080
O 0.952 2.729 0.561
C 0.238 0.487 0.140
N 1.309 -0.006 0.747
C 1.394 -1.337 0.785
C 0.434 -2.171 0.232
C -0.637 -1.528 -0.373
Br -2.014 -2.546 -1.161
N -0.752 -0.217 -0.428
H -1.649 1.756 -0.934
H -1.157 3.408 -0.642
H 2.264 -1.750 1.278
H 0.510 -3.245 0.267

14
NC(=O)c1nccc(Br)n1 conformer 2, 0.002 eV
N -2.318 -1.382 0.349
C -1.553 -0.567 1.109
O -1.793 -0.261 2.255
C -0.323 -0.051 0.380
N -0.150 -0.448 -0.879
C 0.941 0.013 -1.499
C 1.846 0.853 -0.876
C 1.544 1.191 0.439
Br 2.707 2.332 1.386
N 0.479 0.756 1.076
H -3.147 -1.772 0.753
H -2.046 -1.584 -0.595
H 1.087 -0.303 -2.522
H 2.727 1.223 -1.375

CC#CCN(C)/C=C\Br

- 1: C3-C4-N5-C6 -70°; C4-N5-C7-C8 19° | 0.000
- 2: C3-C4-N5-C6 66°; C4-N5-C7-C8 160° | 0.003
- 3: C3-C4-N5-C6 66°; C4-N5-C7-C8 164° | 0.005
- 4: C3-C4-N5-C6 -169°; C4-N5-C7-C8 156° | 0.056

19
CC#CCN(C)/C=C\Br conformer 1, 0.000 eV
C -1.799 -1.968 -2.038
C -1.313 -1.303 -0.833
C -0.929 -0.741 0.162
C -0.420 -0.029 1.342
N 0.889 0.575 1.133
C 1.952 -0.410 1.012
C 1.027 1.675 0.311
C 0.180 2.598 -0.167
Br -1.685 2.750 0.073
H -2.460 -1.310 -2.599
H -2.351 -2.871 -1.785
H -0.969 -2.248 -2.684
H -0.320 -0.726 2.175
H -1.126 0.738 1.643
H 2.914 0.096 0.979
H 1.842 -1.028 0.115
H 1.935 -1.059 1.885
H 2.058 1.851 0.029
H 0.575 3.410 -0.752

19
CC#CCN(C)/C=C\Br conformer 2, 0.003 eV
C 1.025 0.457 3.290
C 0.178 0.009 2.190
C -0.527 -0.362 1.283
C -1.331 -0.795 0.131
N -0.707 -0.517 -1.157
C 0.518 -1.269 -1.379
C -0.790 0.803 -1.549
C -0.104 1.556 -2.419
Br 1.360 1.086 -3.515
H 1.753 -0.308 3.553
H 1.564 1.361 3.014
H 0.426 0.674 4.172
H -1.511 -1.868 0.192
H -2.304 -0.305 0.154
H 1.374 -0.821 -0.866
H 0.733 -1.332 -2.439
H 0.368 -2.275 -0.993
H -1.611 1.330 -1.077
H -0.414 2.573 -2.586

19
CC#CCN(C)/C=C\Br conformer 3, 0.005 eV
C 2.361 -0.568 -2.504
C 1.581 0.181 -1.523
C 0.939 0.807 -0.717
C 0.127 1.515 0.285
N -0.728 0.636 1.075
C 0.020 -0.268 1.934
C -1.841 0.182 0.396
C -2.710 -0.816 0.609
Br -2.756 -2.076 2.013
H 1.706 -1.120 -3.176
H 3.021 -1.278 -2.010
H 2.972 0.106 -3.101
H 0.780 2.052 0.972
H -0.502 2.256 -0.206
H -0.616 -0.650 2.723
H 0.835 0.293 2.386
H 0.439 -1.109 1.374
H -2.083 0.787 -0.470
H -3.545 -0.931 -0.059

19
CC#CCN(C)/C=C\Br conformer 4, 0.056 eV
C -1.804 -0.469 -3.322
C -1.310 0.096 -2.070
C -0.910 0.561 -1.033
C -0.421 1.147 0.213
N 0.142 0.163 1.139
C 0.380 0.733 2.453
C 1.068 -0.695 0.584
C 2.079 -1.420 1.084
Br 2.704 -1.560 2.863
H -2.378 -1.375 -3.135
H -0.979 -0.717 -3.987
H -2.451 0.243 -3.832
H 0.312 1.931 -0.020
H -1.253 1.629 0.726
H 0.513 -0.053 3.186
H -0.492 1.321 2.733
H 1.262 1.382 2.470
H 0.911 -0.844 -0.478
H 2.626 -2.071 0.425

CC(=O)Nc1cccc(CF)c1

- 1: C1-C2-N4-C5 178°; C2-N4-C5-C6 -178°; C8-C9-C10-F11 5° | 0.000
- 2: C1-C2-N4-C5 176°; C2-N4-C5-C6 3°; C8-C9-C10-F11 -179° | 0.002
- 3: C1-C2-N4-C5 -178°; C2-N4-C5-C6 -2°; C8-C9-C10-F11 0° | 0.038
- 4: C1-C2-N4-C5 0°; C2-N4-C5-C6 180°; C8-C9-C10-F11 179° | 0.163

C(C[C@@H]1CCOCS1)C[C@@H]1CCC[C@@H]2NCC[C@@H]12

- 1: C9-C1-C2-C3 -176°; C1-C2-C3-C4 -59°; C2-C1-C9-C10 -179°; C1-C9-C10-C11 66° | 0.000
- 2: C9-C1-C2-C3 178°; C1-C2-C3-C4 66°; C2-C1-C9-C10 174°; C1-C9-C10-C11 -163° | 0.039
- 3: C9-C1-C2-C3 62°; C1-C2-C3-C4 -178°; C2-C1-C9-C10 66°; C1-C9-C10-C11 -87° | 0.067
- 4: C9-C1-C2-C3 -89°; C1-C2-C3-C4 57°; C2-C1-C9-C10 -180°; C1-C9-C10-C11 69° | 0.073
- 5: C9-C1-C2-C3 -55°; C1-C2-C3-C4 -58°; C2-C1-C9-C10 -66°; C1-C9-C10-C11 80° | 0.078

C(C[C@@H]1CCOCS1)C[C@@H]1CCC[C@H]2NCC[C@H]12

- 1: C9-C1-C2-C3 -180°; C1-C2-C3-C4 -176°; C2-C1-C9-C10 -177°; C1-C9-C10-C11 -56° | 0.000
- 2: C9-C1-C2-C3 57°; C1-C2-C3-C4 178°; C2-C1-C9-C10 172°; C1-C9-C10-C11 -154° | 0.010
- 3: C9-C1-C2-C3 -54°; C1-C2-C3-C4 -61°; C2-C1-C9-C10 -56°; C1-C9-C10-C11 -57° | 0.021
- 4: C9-C1-C2-C3 -171°; C1-C2-C3-C4 -65°; C2-C1-C9-C10 -60°; C1-C9-C10-C11 -54° | 0.025